Computed geometry and vibrations (gas phase, Å, at the energy minimum)

**C=Cc1ccc2cn([C@H](C)c3ccccc3)cc2c1, C18H17N**

36
C=Cc1ccc2cn([C@H](C)c3ccccc3)cc2c1 C18H17N
C -2.393 -2.686 5.322
C -2.609 -2.448 4.023
C -1.666 -1.869 3.064
C -0.331 -1.504 3.451
C 0.559 -0.969 2.567
C 0.156 -0.769 1.219
C 0.799 -0.261 0.099
N -0.092 -0.300 -0.935
C 0.215 0.071 -2.315
C 1.034 -1.025 -2.981
C 0.839 1.453 -2.357
C 2.035 1.714 -3.017
C 2.560 3.005 -3.045
C 1.893 4.044 -2.413
C 0.696 3.790 -1.748
C 0.176 2.505 -1.720
C -1.288 -0.820 -0.531
C -1.175 -1.128 0.819
C -2.074 -1.679 1.765
H -1.455 -2.456 5.807
H -3.168 -3.122 5.935
H -3.579 -2.704 3.610
H -0.025 -1.662 4.475
H 1.558 -0.705 2.887
H 1.789 0.137 -0.037
H -0.755 0.129 -2.815
H 2.012 -1.119 -2.512
H 1.170 -0.816 -4.040
H 0.513 -1.975 -2.879
H 2.570 0.917 -3.514
H 3.492 3.191 -3.560
H 2.301 5.045 -2.435
H 0.172 4.593 -1.249
H -0.746 2.305 -1.188
H -2.105 -0.926 -1.223
H -3.080 -1.954 1.472

Frequencies (harmonic, cm-1): 13, 27, 41, 59, 108, 141, 162, 200, 227, 240, 265, 295, 311, 345, 407, 409, 425, 433, 474, 486, 547, 551, 602, 623, 629, 645, 653, 688, 702, 711, 742, 746, 770, 774, 806, 815, 842, 861, 889, 907, 934, 954, 969, 982, 991, 1009, 1016, 1019, 1032, 1038, 1053, 1072, 1103, 1126, 1158, 1164, 1175, 1195, 1206, 1230, 1233, 1256, 1304, 1324, 1327, 1349, 1355, 1368, 1377, 1410, 1414, 1450, 1457, 1482, 1485, 1503, 1506, 1516, 1535, 1551, 1590, 1634, 1655, 1671, 1680, 3046, 3051, 3130, 3134, 3145, 3159, 3169, 3172, 3180, 3184, 3195, 3201, 3204, 3211, 3246, 3257, 3262
Zero-point energy: 8.144 eV
Entropy at 298.15 K (vibrations below 60 cm^-1 counted as 60): 531.3 J/(mol K)
Rotational constants (GHz): 1.049, 0.168, 0.160

**N#C[C@H](N)C(=O)NCC=O, C5H7N3O2**

17
N#C[C@H](N)C(=O)NCC=O C5H7N3O2
N 1.078 -3.801 -0.642
C 0.476 -2.819 -0.731
C -0.216 -1.535 -0.949
N 0.390 -0.715 -1.986
C -0.337 -0.796 0.393
O -0.577 -1.396 1.422
N -0.202 0.538 0.305
C -0.313 1.359 1.474
C 0.027 2.783 1.144
O 0.325 3.152 0.035
H -1.241 -1.760 -1.245
H 0.182 -1.089 -2.900
H 1.398 -0.710 -1.889
H -0.001 0.966 -0.586
H 0.351 1.006 2.268
H -1.323 1.332 1.897
H -0.016 3.486 1.990

Frequencies (harmonic, cm-1): 25, 53, 100, 116, 163, 216, 249, 259, 263, 307, 431, 472, 549, 600, 656, 703, 732, 806, 861, 905, 948, 1030, 1095, 1127, 1173, 1204, 1234, 1252, 1303, 1379, 1400, 1413, 1486, 1552, 1673, 1758, 1788, 2291, 2975, 3027, 3058, 3077, 3516, 3589, 3603
Zero-point energy: 3.497 eV
Entropy at 298.15 K (vibrations below 60 cm^-1 counted as 60): 426.1 J/(mol K)
Rotational constants (GHz): 2.925, 0.692, 0.590

**O=C(C[N+](=O)[O-])c1cccc(F)c1, C8H6FNO3**

19
O=C(C[N+](=O)[O-])c1cccc(F)c1 C8H6FNO3
O 1.833 1.103 -1.645
C 1.194 0.215 -1.128
C 1.353 -1.207 -1.656
N 0.034 -1.793 -2.040
O -0.710 -1.075 -2.686
O -0.199 -2.942 -1.700
C 0.297 0.453 0.033
C -0.240 -0.592 0.784
C -1.058 -0.311 1.874
C -1.346 1.003 2.215
C -0.798 2.023 1.451
F -1.077 3.290 1.781
C 0.019 1.779 0.369
H 1.949 -1.165 -2.562
H 1.800 -1.876 -0.928
H -0.032 -1.623 0.537
H -1.475 -1.119 2.457
H -1.982 1.248 3.052
H 0.437 2.589 -0.210

Frequencies (harmonic, cm-1): 34, 44, 70, 115, 164, 182, 247, 328, 396, 423, 437, 495, 518, 531, 554, 639, 657, 695, 722, 785, 812, 907, 921, 926, 948, 991, 998, 1018, 1075, 1109, 1183, 1198, 1244, 1301, 1316, 1332, 1350, 1404, 1468, 1484, 1526, 1615, 1640, 1657, 1754, 3109, 3181, 3198, 3210, 3222, 3224
Zero-point energy: 3.618 eV
Entropy at 298.15 K (vibrations below 60 cm^-1 counted as 60): 439.2 J/(mol K)
Rotational constants (GHz): 1.518, 0.503, 0.423

**COc1ccc([C@](O)(C[N+](=O)[O-])OC)cc1, C10H13NO5**

29
COc1ccc([C@](O)(C[N+](=O)[O-])OC)cc1 C10H13NO5
C 2.896 -3.192 2.121
O 1.761 -2.450 2.525
C 1.213 -1.614 1.609
C 1.683 -1.450 0.310
C 1.036 -0.562 -0.550
C -0.071 0.158 -0.129
C -0.769 1.149 -1.038
O -0.378 0.894 -2.351
C -0.383 2.563 -0.594
N -1.152 3.595 -1.352
O -1.120 3.530 -2.579
O -1.747 4.443 -0.720
O -2.167 1.121 -0.882
C -2.777 -0.098 -1.287
C -0.533 -0.014 1.180
C 0.098 -0.890 2.041
H 2.661 -3.847 1.281
H 3.721 -2.532 1.848
H 3.180 -3.792 2.979
H 2.539 -2.001 -0.049
H 1.393 -0.439 -1.561
H -0.640 1.667 -2.869
H 0.669 2.741 -0.801
H -0.614 2.722 0.452
H -2.411 -0.936 -0.691
H -3.841 0.032 -1.120
H -2.588 -0.295 -2.340
H -1.404 0.533 1.515
H -0.253 -1.036 3.052

Frequencies (harmonic, cm-1): 34, 59, 60, 83, 94, 102, 133, 180, 192, 225, 238, 265, 295, 331, 364, 394, 426, 439, 466, 510, 534, 561, 588, 611, 644, 669, 697, 750, 808, 818, 833, 852, 922, 938, 968, 989, 993, 1033, 1081, 1089, 1119, 1139, 1179, 1183, 1190, 1194, 1214, 1225, 1241, 1270, 1292, 1331, 1336, 1349, 1413, 1440, 1450, 1463, 1476, 1480, 1498, 1507, 1517, 1523, 1555, 1618, 1631, 1664, 3024, 3038, 3094, 3111, 3115, 3159, 3161, 3185, 3197, 3209, 3212, 3226, 3710
Zero-point energy: 6.274 eV
Entropy at 298.15 K (vibrations below 60 cm^-1 counted as 60): 523.7 J/(mol K)
Rotational constants (GHz): 1.288, 0.249, 0.247

**O=CN(CCc1ccccc1)COC(F)(F)F, C11H12F3NO2**

29
O=CN(CCc1ccccc1)COC(F)(F)F C11H12F3NO2
O 1.896 -0.869 2.677
C 1.992 -0.425 1.554
N 1.031 0.327 0.946
C -0.181 0.663 1.682
C -1.195 -0.483 1.683
C -1.547 -0.911 0.286
C -2.452 -0.173 -0.479
C -2.707 -0.510 -1.803
C -2.058 -1.596 -2.383
C -1.162 -2.344 -1.628
C -0.909 -2.002 -0.303
C 1.204 0.804 -0.378
O 1.450 2.228 -0.428
C 2.733 2.604 -0.344
F 3.331 2.178 0.775
F 2.784 3.922 -0.367
F 3.466 2.136 -1.363
H 2.869 -0.598 0.914
H -0.604 1.554 1.219
H 0.104 0.907 2.704
H -0.771 -1.318 2.240
H -2.087 -0.146 2.215
H -2.959 0.674 -0.033
H -3.413 0.071 -2.380
H -2.256 -1.862 -3.411
H -0.661 -3.195 -2.069
H -0.212 -2.587 0.284
H 0.293 0.682 -0.955
H 2.023 0.272 -0.859

Frequencies (harmonic, cm-1): 19, 29, 39, 42, 64, 75, 110, 145, 196, 244, 298, 309, 335, 356, 413, 419, 442, 464, 503, 524, 580, 606, 628, 636, 670, 714, 727, 767, 780, 824, 848, 864, 918, 959, 991, 999, 1008, 1019, 1020, 1034, 1041, 1050, 1076, 1106, 1169, 1177, 1191, 1199, 1230, 1234, 1252, 1310, 1319, 1331, 1338, 1360, 1375, 1398, 1434, 1447, 1466, 1486, 1490, 1499, 1515, 1533, 1631, 1653, 1761, 2998, 3053, 3068, 3096, 3111, 3128, 3164, 3165, 3171, 3187, 3196, 3208
Zero-point energy: 6.090 eV
Entropy at 298.15 K (vibrations below 60 cm^-1 counted as 60): 530.4 J/(mol K)
Rotational constants (GHz): 0.725, 0.279, 0.239

**C=CCB[S@](C)=O, C4H9BOS**

16
C=CCB[S@](C)=O C4H9BOS
C -1.592 -0.613 -0.930
C -1.275 -0.488 0.373
C -1.319 0.833 1.090
B -0.077 1.067 0.188
S 1.570 0.463 0.813
C 2.159 -0.354 -0.681
O 1.374 -0.589 1.864
H -1.434 -1.545 -1.455
H -2.053 0.198 -1.477
H -0.781 -1.298 0.894
H -1.143 0.711 2.151
H -2.193 1.432 0.861
H -0.075 1.710 -0.810
H 3.154 -0.735 -0.466
H 2.199 0.378 -1.485
H 1.485 -1.170 -0.931

Frequencies (harmonic, cm-1): 84, 86, 151, 175, 220, 277, 300, 359, 400, 445, 605, 649, 694, 796, 851, 891, 953, 956, 966, 985, 1030, 1051, 1067, 1106, 1147, 1201, 1317, 1329, 1444, 1453, 1475, 1478, 1635, 2660, 3044, 3115, 3146, 3149, 3157, 3179, 3198, 3243
Zero-point energy: 3.438 eV
Entropy at 298.15 K (vibrations below 60 cm^-1 counted as 60): 381.7 J/(mol K)
Rotational constants (GHz): 3.470, 1.669, 1.439